**Computed conformers (isolated molecules, atoms numbered as in the SMILES, hydrogens last, ±0.4 kJ/mol)**

CP(C)CC(=C=O)C1CC1:

conformer: shape | energy above the lowest (kJ/mol)
- 1: C1-P2-C4-C5 77°; P2-C4-C5-C6 -110°; C4-C5-C8-C9 79° | 0.00
- 2: C1-P2-C4-C5 74°; P2-C4-C5-C6 -97°; C4-C5-C8-C9 -79° | 1.75
- 3: C1-P2-C4-C5 59°; P2-C4-C5-C6 -89°; C4-C5-C8-C9 76° | 3.26
- 4: C1-P2-C4-C5 -85°; P2-C4-C5-C6 -117°; C4-C5-C8-C9 71° | 5.51

CP(C)CC(=C=O)[C@H]1CO1:

- 1: C1-P2-C4-C5 -77°; P2-C4-C5-C6 109°; C4-C5-C8-C9 -149° | 0.00
- 2: C1-P2-C4-C5 43°; P2-C4-C5-C6 88°; C4-C5-C8-C9 -146° | 3.65
- 3: C1-P2-C4-C5 74°; P2-C4-C5-C6 -109°; C4-C5-C8-C9 107° | 4.47
- 4: C1-P2-C4-C5 47°; P2-C4-C5-C6 98°; C4-C5-C8-C9 124° | 7.36
- 5: C1-P2-C4-C5 -180°; P2-C4-C5-C6 110°; C4-C5-C8-C9 108° | 8.09

CP(C)CC(=C=O)P(C)C:

- 1: C1-P2-C4-C5 -75°; P2-C4-C5-C6 106°; C4-C5-P8-C9 105° | 0.00
- 2: C1-P2-C4-C5 -44°; P2-C4-C5-C6 -87°; C4-C5-P8-C9 116° | 1.72
- 3: C1-P2-C4-C5 -169°; P2-C4-C5-C6 -76°; C4-C5-P8-C9 122° | 4.14

CP(C)CC(=C=O)c1ccc(C(F)(F)F)cc1:

- 1: C1-P2-C4-C5 70°; P2-C4-C5-C6 -107°; C4-C5-C8-C9 -180°; C10-C11-C12-F13 70° | 0.00
- 2: C1-P2-C4-C5 72°; P2-C4-C5-C6 -104°; C4-C5-C8-C9 -3°; C10-C11-C12-F13 -87° | 0.07
- 3: C1-P2-C4-C5 171°; P2-C4-C5-C6 -107°; C4-C5-C8-C9 1°; C10-C11-C12-F13 162° | 0.21
- 4: C1-P2-C4-C5 -60°; P2-C4-C5-C6 94°; C4-C5-C8-C9 -9°; C10-C11-C12-F13 -84° | 2.13
- 5: C1-P2-C4-C5 60°; P2-C4-C5-C6 -94°; C4-C5-C8-C9 10°; C10-C11-C12-F13 -80° | 2.16

CP(C)CC(=C=O)c1ccco1:

- 1: C1-P2-C4-C5 171°; P2-C4-C5-C6 -109°; C4-C5-C8-C9 -3° | 0.00
- 2: C1-P2-C4-C5 44°; P2-C4-C5-C6 89°; C4-C5-C8-C9 -5° | 0.26
- 3: C1-P2-C4-C5 -54°; P2-C4-C5-C6 100°; C4-C5-C8-C9 154° | 1.68
- 4: C1-P2-C4-C5 -172°; P2-C4-C5-C6 -79°; C4-C5-C8-C9 3° | 3.94

CP(C)CC(=C=O)c1ccncc1:

- 1: C1-P2-C4-C5 172°; P2-C4-C5-C6 -105°; C4-C5-C8-C9 178° | 0.00
- 2: C1-P2-C4-C5 60°; P2-C4-C5-C6 -93°; C4-C5-C8-C9 7° | 1.46